Calculated heats of reaction (isolated molecules, 298.15 K, from a machine-learned potential, ±3 kJ/mol):

reaction	type	heat of reaction (kJ/mol)	Gibbs energy of reaction (kJ/mol)	log10 K
C#CCC(=O)N(C)CC(C)C + ClCl (chlorine) ⇌ C#CCC(=O)N(CCl)CC(C)C + Cl (hydrogen chloride)	chlorination of a saturated carbon	-129.9	-127.4	22.3
C#CCC(=O)N(C)CC(C)C + C (methane) ⇌ C#CCC(=O)N(C)C + CC(C)C (isobutane)	exchange of groups with methane	21.4	11.3	-2.0
C#CCC(=O)N(C)CC(C)C + C (methane) ⇌ C#CC (propyne) + CC(=O)N(C)CC(C)C	exchange of groups with methane	2.0	-5.3	0.9